**Conformers (calculated, isolated molecules, atoms numbered as in the SMILES, hydrogens last, machine-learned potential, ±0.4 kJ/mol)**

CC[C@@]12C[C@@H](CN)O[C@@H]1CCC[C@H]2C(=O)O:

{"conformer": "1", "shape": "C1-C2-C3-C4 46°; C4-C5-C6-N7 178°; C5-C6-N7-H27 66°; C12-C13-C14-O15 -155°; C13-C14-O16-H37 -180°; C2 on C3 axial; C4 on C3 equatorial; O8 on C9 axial; C14 on C13 equatorial", "energy_above_the_lowest_kj_per_mol": 0.0}
{"conformer": "2", "shape": "C1-C2-C3-C4 -70°; C4-C5-C6-N7 -65°; C5-C6-N7-H27 -171°; C12-C13-C14-O15 27°; C13-C14-O16-H37 -180°; C2 on C3 axial; C4 on C3 equatorial; O8 on C9 axial; C14 on C13 equatorial", "energy_above_the_lowest_kj_per_mol": 3.0}
{"conformer": "3", "shape": "C1-C2-C3-C4 72°; C4-C5-C6-N7 174°; C5-C6-N7-H27 63°; C12-C13-C14-O15 85°; C13-C14-O16-H37 176°; C2 on C3 equatorial; C4 on C3 axial; O8 on C9 equatorial; C14 on C13 axial", "energy_above_the_lowest_kj_per_mol": 4.6}
{"conformer": "4", "shape": "C1-C2-C3-C4 72°; C4-C5-C6-N7 179°; C5-C6-N7-H27 -176°; C12-C13-C14-O15 85°; C13-C14-O16-H37 176°; C2 on C3 equatorial; C4 on C3 axial; O8 on C9 equatorial; C14 on C13 axial", "energy_above_the_lowest_kj_per_mol": 4.6}
{"conformer": "5", "shape": "C1-C2-C3-C4 -177°; C4-C5-C6-N7 -66°; C5-C6-N7-H27 -170°; C12-C13-C14-O15 25°; C13-C14-O16-H37 -179°; C2 on C3 axial; C4 on C3 equatorial; O8 on C9 axial; C14 on C13 equatorial", "energy_above_the_lowest_kj_per_mol": 7.4}

CC[C@@]12C[C@@H](F)C[C@@]1(NC)OCC[C@@H]2C=O:

{"conformer": "1", "shape": "C1-C2-C3-C4 82°; C7-C8-N9-C10 69°; C13-C14-C15-O16 -3°; C2 on C3 axial; C4 on C3 equatorial; C7 on C8 equatorial; N9 on C8 axial; C15 on C14 axial; hydrogen bond N9-H···O16 2.26 Å", "energy_above_the_lowest_kj_per_mol": 0.0}
{"conformer": "2", "shape": "C1-C2-C3-C4 82°; C7-C8-N9-C10 72°; C13-C14-C15-O16 22°; C2 on C3 axial; C4 on C3 equatorial; C7 on C8 equatorial; N9 on C8 axial; C15 on C14 axial", "energy_above_the_lowest_kj_per_mol": 4.4}
{"conformer": "3", "shape": "C1-C2-C3-C4 83°; C7-C8-N9-C10 81°; C13-C14-C15-O16 -123°; C2 on C3 axial; C4 on C3 equatorial; C7 on C8 equatorial; N9 on C8 axial; C15 on C14 axial; hydrogen bond N9-H···O16 1.97 Å", "energy_above_the_lowest_kj_per_mol": 12.2}
{"conformer": "4", "shape": "C1-C2-C3-C4 -160°; C7-C8-N9-C10 71°; C13-C14-C15-O16 -12°; C2 on C3 axial; C4 on C3 equatorial; C7 on C8 equatorial; N9 on C8 axial; C15 on C14 axial; hydrogen bond N9-H···O16 2.21 Å", "energy_above_the_lowest_kj_per_mol": 18.2}

CC[C@@]12C[C@H](F)C[C@@]1(NC)OCC[C@@H]2C=O:

{"conformer": "1", "shape": "C1-C2-C3-C4 82°; C7-C8-N9-C10 68°; C13-C14-C15-O16 172°; C2 on C3 axial; C4 on C3 equatorial; C7 on C8 equatorial; N9 on C8 axial; C15 on C14 axial", "energy_above_the_lowest_kj_per_mol": 0.0}
{"conformer": "2", "shape": "C1-C2-C3-C4 83°; C7-C8-N9-C10 74°; C13-C14-C15-O16 23°; C2 on C3 axial; C4 on C3 equatorial; C7 on C8 equatorial; N9 on C8 axial; C15 on C14 axial", "energy_above_the_lowest_kj_per_mol": 2.2}
{"conformer": "3", "shape": "C1-C2-C3-C4 82°; C7-C8-N9-C10 64°; C13-C14-C15-O16 0°; C2 on C3 axial; C4 on C3 equatorial; C7 on C8 equatorial; N9 on C8 axial; C15 on C14 axial; hydrogen bond N9-H···O16 2.30 Å", "energy_above_the_lowest_kj_per_mol": 8.5}
{"conformer": "4", "shape": "C1-C2-C3-C4 -13°; C7-C8-N9-C10 68°; C13-C14-C15-O16 171°; C2 on C3 axial; C4 on C3 equatorial; C7 on C8 equatorial; N9 on C8 axial; C15 on C14 axial", "energy_above_the_lowest_kj_per_mol": 14.2}
{"conformer": "5", "shape": "C1-C2-C3-C4 -13°; C7-C8-N9-C10 73°; C13-C14-C15-O16 23°; C2 on C3 axial; C4 on C3 equatorial; C7 on C8 equatorial; N9 on C8 axial; C15 on C14 axial", "energy_above_the_lowest_kj_per_mol": 17.0}

CC[C@@]12C[C@H](F)C[C@@]1(NC)OCC[C@H]2C=O:

{"conformer": "1", "shape": "C1-C2-C3-C4 80°; C7-C8-N9-C10 68°; C13-C14-C15-O16 -12°; C2 on C3 axial; C4 on C3 equatorial; C7 on C8 equatorial; N9 on C8 axial; C15 on C14 equatorial", "energy_above_the_lowest_kj_per_mol": 0.0}
{"conformer": "2", "shape": "C1-C2-C3-C4 83°; C7-C8-N9-C10 69°; C13-C14-C15-O16 171°; C2 on C3 axial; C4 on C3 equatorial; C7 on C8 equatorial; N9 on C8 axial; C15 on C14 equatorial", "energy_above_the_lowest_kj_per_mol": 2.9}
{"conformer": "3", "shape": "C1-C2-C3-C4 -1°; C7-C8-N9-C10 67°; C13-C14-C15-O16 133°; C2 on C3 axial; C4 on C3 equatorial; C7 on C8 equatorial; N9 on C8 axial; C15 on C14 equatorial", "energy_above_the_lowest_kj_per_mol": 6.5}
{"conformer": "4", "shape": "C1-C2-C3-C4 -6°; C7-C8-N9-C10 69°; C13-C14-C15-O16 3°; C2 on C3 axial; C4 on C3 equatorial; C7 on C8 equatorial; N9 on C8 axial; C15 on C14 equatorial", "energy_above_the_lowest_kj_per_mol": 7.6}

CC[C@@]12C[C@@H](NC)[C@@H](OCc3nc4ccccc4s3)[C@@H]1CCCN2:

{"conformer": "1", "shape": "C1-C2-C3-C4 68°; C4-C5-N6-C7 -83°; C5-C8-O9-C10 -74°; C8-O9-C10-C11 -163°; O9-C10-C11-N12 -156°; C2 on C3 axial; C4 on C3 equatorial; C8 on C20 axial", "energy_above_the_lowest_kj_per_mol": 0.0}
{"conformer": "2", "shape": "C1-C2-C3-C4 -53°; C4-C5-N6-C7 -177°; C5-C8-O9-C10 -151°; C8-O9-C10-C11 -68°; O9-C10-C11-N12 99°", "energy_above_the_lowest_kj_per_mol": 12.9}
{"conformer": "3", "shape": "C1-C2-C3-C4 -68°; C4-C5-N6-C7 -80°; C5-C8-O9-C10 -97°; C8-O9-C10-C11 112°; O9-C10-C11-N12 112°; C2 on C3 axial; C4 on C3 equatorial; C8 on C20 axial", "energy_above_the_lowest_kj_per_mol": 17.5}
{"conformer": "4", "shape": "C1-C2-C3-C4 67°; C4-C5-N6-C7 -168°; C5-C8-O9-C10 -80°; C8-O9-C10-C11 -169°; O9-C10-C11-N12 -158°; C2 on C3 axial; C4 on C3 equatorial; C8 on C20 axial", "energy_above_the_lowest_kj_per_mol": 18.1}
{"conformer": "5", "shape": "C1-C2-C3-C4 -63°; C4-C5-N6-C7 -61°; C5-C8-O9-C10 -170°; C8-O9-C10-C11 173°; O9-C10-C11-N12 157°", "energy_above_the_lowest_kj_per_mol": 18.4}

CC[C@@]12C[C@@H](NC)[C@H](OCc3nc4ccccc4s3)[C@@H]1CCCN2:

{"conformer": "1", "shape": "C1-C2-C3-C4 68°; C4-C5-N6-C7 -68°; C5-C8-O9-C10 72°; C8-O9-C10-C11 -85°; O9-C10-C11-N12 124°; C2 on C3 axial; C4 on C3 equatorial; C8 on C20 axial", "energy_above_the_lowest_kj_per_mol": 0.0}
{"conformer": "2", "shape": "C1-C2-C3-C4 75°; C4-C5-N6-C7 -174°; C5-C8-O9-C10 167°; C8-O9-C10-C11 169°; O9-C10-C11-N12 162°; C2 on C3 equatorial; C4 on C3 axial; C8 on C20 equatorial", "energy_above_the_lowest_kj_per_mol": 3.4}
{"conformer": "3", "shape": "C1-C2-C3-C4 -167°; C4-C5-N6-C7 -75°; C5-C8-O9-C10 152°; C8-O9-C10-C11 64°; O9-C10-C11-N12 63°; C2 on C3 equatorial; C4 on C3 axial; C8 on C20 equatorial", "energy_above_the_lowest_kj_per_mol": 4.3}
{"conformer": "4", "shape": "C1-C2-C3-C4 74°; C4-C5-N6-C7 -68°; C5-C8-O9-C10 82°; C8-O9-C10-C11 77°; O9-C10-C11-N12 -158°; C2 on C3 equatorial; C4 on C3 axial; C8 on C20 equatorial", "energy_above_the_lowest_kj_per_mol": 6.0}
{"conformer": "5", "shape": "C1-C2-C3-C4 71°; C4-C5-N6-C7 65°; C5-C8-O9-C10 169°; C8-O9-C10-C11 -72°; O9-C10-C11-N12 145°; C2 on C3 equatorial; C4 on C3 axial; C8 on C20 equatorial", "energy_above_the_lowest_kj_per_mol": 6.1}